Calculated enthalpies of isomers of C14H22N3O4P (isolated molecules, 298.15 K, ±1.3 kJ/mol):

| isomer | relative enthalpy (kJ/mol) |
| --- | --- |
| C=CC[P@@](C)[C@@H](OC(=O)c1noc(C)n1)O[C@H]1CCCNC1 | 5.3 |
| C=CC[P@@](C)[C@@H](OC(=O)c1noc(C)n1)O[C@@H]1CCCNC1 | 3.5 |
| C=CC[P@@](C)[C@H](OC(=O)c1noc(C)n1)O[C@@H]1CCCNC1 | 2.7 |
| C=CC[P@@](C)[C@H](OC(=O)c1noc(C)n1)O[C@H]1CCCNC1 | 0.0 |